Calculated conformers (gas phase, atoms numbered as in the SMILES, hydrogens last, from a machine-learned potential, ±0.1 kcal/mol):

O=C(O[C@H]1SCC[C@H]2NCSC[C@H]21)[C@@H]1CCC[C@H]2CCCN[C@@H]21

conformer: shape | ΔE (kcal/mol)
1: O1-C2-O3-C4 0°; C2-O3-C4-S5 94°; O1-C2-C14-C15 -122° | 0.00
2: O1-C2-O3-C4 6°; C2-O3-C4-S5 112°; O1-C2-C14-C15 50° | 2.93
3: O1-C2-O3-C4 -2°; C2-O3-C4-S5 152°; O1-C2-C14-C15 88°; hydrogen bond N22-H···O1 2.16 Å | 5.04
4: O1-C2-O3-C4 -1°; C2-O3-C4-S5 152°; O1-C2-C14-C15 80°; hydrogen bond N22-H···O1 2.19 Å | 5.15
5: O1-C2-O3-C4 -2°; C2-O3-C4-S5 102°; O1-C2-C14-C15 -131° | 7.74

O=C(O[C@H]1SCC[C@H]2NCSC[C@@H]21)[C@H]1CCC[C@@H]2CCCN[C@@H]21

1: O1-C2-O3-C4 4°; C2-O3-C4-S5 74°; O1-C2-C14-C15 -135° | 0.00
2: O1-C2-O3-C4 -2°; C2-O3-C4-S5 126°; O1-C2-C14-C15 24° | 1.06
3: O1-C2-O3-C4 2°; C2-O3-C4-S5 -65°; O1-C2-C14-C15 -127° | 1.54
4: O1-C2-O3-C4 3°; C2-O3-C4-S5 125°; O1-C2-C14-C15 -132° | 3.82

O=C(O[C@H]1SCC[C@H]2NCSC[C@@H]21)[C@@H]1CCC[C@@H]2CCCN[C@H]21

1: O1-C2-O3-C4 -8°; C2-O3-C4-S5 158°; O1-C2-C14-C15 -142° | 0.00
2: O1-C2-O3-C4 -10°; C2-O3-C4-S5 158°; O1-C2-C14-C15 -120° | 1.65
3: O1-C2-O3-C4 2°; C2-O3-C4-S5 119°; O1-C2-C14-C15 106° | 2.15
4: O1-C2-O3-C4 2°; C2-O3-C4-S5 155°; O1-C2-C14-C15 60° | 3.02
5: O1-C2-O3-C4 -8°; C2-O3-C4-S5 85°; O1-C2-C14-C15 -110° | 3.81

O=C(O[C@H]1SCN(CCO)[C@H]2CCCCNC[C@@H]12)[C@@H]1CNCN1

1: O1-C2-O3-C4 -3°; C2-O3-C4-S5 135°; C6-N7-C8-C9 150°; N7-C8-C9-O10 -53°; C8-C9-O10-H31 38°; O3 on C4 axial; C8 on N7 axial; C12 on C11 axial; C17 on C18 equatorial; hydrogen bond O10-H···N7 2.21 Å | 0.00
2: O1-C2-O3-C4 -3°; C2-O3-C4-S5 134°; C6-N7-C8-C9 66°; N7-C8-C9-O10 -169°; C8-C9-O10-H31 -67°; O3 on C4 axial; C8 on N7 equatorial; C12 on C11 axial; C17 on C18 equatorial; hydrogen bond N23-H···N16 2.22 Å | 6.76
3: O1-C2-O3-C4 1°; C2-O3-C4-S5 155°; C6-N7-C8-C9 72°; N7-C8-C9-O10 178°; C8-C9-O10-H31 -67° | 10.90

O=C(O[C@H]1SCN(CCO)[C@@H]2CCCCNC[C@H]12)[C@H]1CNCN1

1: O1-C2-O3-C4 5°; C2-O3-C4-S5 97°; C6-N7-C8-C9 -83°; N7-C8-C9-O10 176°; C8-C9-O10-H31 65°; O3 on C4 equatorial; C8 on N7 axial; C12 on C11 axial; C17 on C18 equatorial | 0.00
2: O1-C2-O3-C4 -4°; C2-O3-C4-S5 82°; C6-N7-C8-C9 78°; N7-C8-C9-O10 51°; C8-C9-O10-H31 -39°; hydrogen bond O10-H···N7 2.10 Å; hydrogen bond N23-H···O10 2.16 Å | 0.70
3: O1-C2-O3-C4 4°; C2-O3-C4-S5 131°; C6-N7-C8-C9 156°; N7-C8-C9-O10 -52°; C8-C9-O10-H31 32°; hydrogen bond O10-H···N7 2.18 Å; hydrogen bond N23-H···O1 2.24 Å | 1.81
4: O1-C2-O3-C4 4°; C2-O3-C4-S5 109°; C6-N7-C8-C9 87°; N7-C8-C9-O10 57°; C8-C9-O10-H31 -46°; hydrogen bond O10-H···N7 2.30 Å; hydrogen bond N23-H···O1 2.21 Å | 2.21

O=C(O[C@H]1SCNC[C@H]1NC(=O)[C@@H]1CN[C@@H]2CC[C@@H]21)c1ccc[nH]1

1: O1-C2-O3-C4 9°; C2-O3-C4-S5 142°; C8-C9-N10-C11 -76°; C9-N10-C11-O12 8°; N10-C11-C13-C14 -20°; O3 on C4 axial; N10 on C9 equatorial; hydrogen bond N10-H···O1 2.00 Å | 0.00
2: O1-C2-O3-C4 -2°; C2-O3-C4-S5 160°; C8-C9-N10-C11 -141°; C9-N10-C11-O12 4°; N10-C11-C13-C14 -136°; O3 on C4 equatorial; N10 on C9 axial | 0.29
3: O1-C2-O3-C4 3°; C2-O3-C4-S5 93°; C8-C9-N10-C11 -83°; C9-N10-C11-O12 2°; N10-C11-C13-C14 -11°; O3 on C4 equatorial; N10 on C9 axial | 0.58
4: O1-C2-O3-C4 -1°; C2-O3-C4-S5 135°; C8-C9-N10-C11 -160°; C9-N10-C11-O12 15°; N10-C11-C13-C14 -18°; O3 on C4 axial; N10 on C9 equatorial | 1.36
5: O1-C2-O3-C4 -7°; C2-O3-C4-S5 162°; C8-C9-N10-C11 -149°; C9-N10-C11-O12 12°; N10-C11-C13-C14 -33°; O3 on C4 equatorial; N10 on C9 axial | 2.32